Proton affinities, calculated (gas phase, 298.15 K, ±1.9 kJ/mol)

C=CCC(N)CO:

ion formed       atom  proton affinity (kJ/mol)
C=CCC([NH3+])CO  N     946

N#Cc1nc(C=O)co1:

ion formed           atom  proton affinity (kJ/mol)
N#Cc1[nH+]c(C=O)co1  N     799
N#Cc1nc(C=[OH+])co1  O     779
[NH+]#Cc1nc(C=O)co1  N     735

NC1=CC1C(F)(F)F:

ion formed            atom  proton affinity (kJ/mol)
[NH3+]C1=CC1C(F)(F)F  N     789